**Geometry and vibrations of O=CC#CCCC(=O)O, C6H6O3 (computed, gas phase, Å, at the energy minimum)**

15
O=CC#CCCC(=O)O C6H6O3
O -0.307 4.273 -1.191
C 0.595 3.510 -1.449
C 0.616 2.127 -1.028
C 0.677 0.966 -0.695
C 0.685 -0.426 -0.261
C -0.552 -0.760 0.564
C -0.544 -2.196 1.006
O 0.322 -2.996 0.765
O -1.643 -2.499 1.722
H 1.469 3.836 -2.031
H 0.738 -1.078 -1.133
H 1.586 -0.622 0.319
H -1.465 -0.579 -0.004
H -0.614 -0.129 1.451
H -1.563 -3.429 1.967

Frequencies (harmonic, cm-1): 18, 50, 56, 76, 160, 175, 237, 370, 377, 498, 524, 579, 653, 655, 784, 830, 909, 998, 1041, 1069, 1157, 1170, 1196, 1284, 1318, 1359, 1419, 1437, 1468, 1479, 1725, 1818, 2286, 2991, 3065, 3073, 3101, 3121, 3771
Zero-point energy: 69.0 kcal/mol
Entropy at 298.15 K (vibrations below 60 cm^-1 counted as 60): 418.6 J/(mol K)
Rotational constants (GHz): 5.793, 0.509, 0.471